Bond dissociation enthalpies (computed, isolated molecules, 298.15 K, some bonds left out, ±0.5 kcal/mol):

CC(C)C1CCOC1:

bond,radicals formed,bond dissociation enthalpy (kcal/mol)
C-C,[CH3] + C[CH]C1CCOC1,88.4
C-C,C[CH]C + [CH]1CCOC1,85.7
C-H,[CH2]C(C)C1CCOC1 + [H],102.0
C-H,C[C](C)C1CCOC1 + [H],97.3
C-H,CC(C)[C]1CCOC1 + [H],97.0
C-H,CC(C)C1[CH]COC1 + [H],98.2
C-H,CC(C)C1C[CH]OC1 + [H],93.2
C-H,CC(C)C1[CH]OCC1 + [H],93.2

OC1OC1c1ccco1:

bond,radicals formed,bond dissociation enthalpy (kcal/mol)
C-O,[OH] + [CH]1OC1c1ccco1,106.9
C-C,OC1[CH]O1 + [c]1ccco1,116.6
C-H,O[C]1OC1c1ccco1 + [H],104.3
C-H,OC1O[C]1c1ccco1 + [H],97.2
C-H,OC1OC1c1[c]cco1 + [H],120.5
C-H,OC1OC1c1c[c]co1 + [H],120.3
C-H,OC1OC1c1cc[c]o1 + [H],120.5

CCSCCO:

bond,radicals formed,bond dissociation enthalpy (kcal/mol)
C-C,[CH3] + [CH2]SCCO,82.3
C-S,[CH2]C + OCC[S],73.2
C-S,CC[S] + [CH2]CO,75.1
C-C,[CH2]SCC + [CH2]O,80.3
C-O,[CH2]CSCC + [OH],94.8
C-H,[CH2]CSCCO + [H],100.4
C-H,C[CH]SCCO + [H],92.9
C-H,CCS[CH]CO + [H],93.7
C-H,CCSC[CH]O + [H],93.3
O-H,CCSCC[O] + [H],106.0

O=C(C=CCO)[N+](=O)[O-]:

bond,radicals formed,bond dissociation enthalpy (kcal/mol)
C-C,[CH]=CC(=O)[N+](=O)[O-] + [CH2]O,100.9
C-O,[CH2]C=CC(=O)[N+](=O)[O-] + [OH],75.6
C-H,O=C([C]=CCO)[N+](=O)[O-] + [H],110.9
C-H,O=C(C=[C]CO)[N+](=O)[O-] + [H],109.5
C-H,O=C(C=C[CH]O)[N+](=O)[O-] + [H],74.3
O-H,[O]CC=CC(=O)[N+](=O)[O-] + [H],106.4
C-N,O=[C]C=CCO + O=[N+][O-],50.8

CCCSSCCC:

bond,radicals formed,bond dissociation enthalpy (kcal/mol)
C-C,[CH3] + [CH2]CSSCCC,88.6
C-C,[CH2]C + [CH2]SSCCC,83.7
C-S,[CH2]CC + CCCS[S],59.2
S-S,CCC[S] + CCC[S],65.9
C-H,[CH2]CCSSCCC + [H],101.6
C-H,C[CH]CSSCCC + [H],98.1
C-H,CC[CH]SSCCC + [H],94.0

CNC(=O)OCC#N:

bond,radicals formed,bond dissociation enthalpy (kcal/mol)
C-N,[CH3] + N#CCOC([NH])=O,96.7
C-N,C[NH] + N#CCO[C]=O,104.2
C-O,CN[C]=O + N#CC[O],100.1
C-O,CNC([O])=O + [CH2]C#N,76.9
C-C,[CH2]OC(=O)NC + [C]#N,114.6
C-H,[CH2]NC(=O)OCC#N + [H],94.8
N-H,C[N]C(=O)OCC#N + [H],108.4
C-H,CNC(=O)O[CH]C#N + [H],89.6